# Effects of one substituent (computed, isolated molecules, 298.15 K, ±0.5 kcal/mol)

## Deprotonation enthalpy

{"substituent": "H", "molecule": "CC(=O)P(C)C", "product": "[CH2-]C(=O)P(C)C", "deprotonation_enthalpy_kcal_per_mol": 356.0}
{"substituent": "trimethylsilyl", "molecule": "CP(C)C(=O)C[Si](C)(C)C", "product": "CP(C)C(=O)[CH-][Si](C)(C)C", "deprotonation_enthalpy_kcal_per_mol": 350.0}
{"substituent": "2-thienyl", "molecule": "CP(C)C(=O)Cc1cccs1", "product": "CP(C)C(=O)[CH-]c1cccs1", "deprotonation_enthalpy_kcal_per_mol": 339.2}
{"substituent": "4-chlorophenyl", "molecule": "CP(C)C(=O)Cc1ccc(Cl)cc1", "product": "CP(C)C(=O)[CH-]c1ccc(Cl)cc1", "deprotonation_enthalpy_kcal_per_mol": 337.9}
{"substituent": "methylthio", "molecule": "CSCC(=O)P(C)C", "product": "CS[CH-]C(=O)P(C)C", "deprotonation_enthalpy_kcal_per_mol": 347.7}
{"substituent": "cyclopropyl", "molecule": "CP(C)C(=O)CC1CC1", "product": "CP(C)C(=O)[CH-]C1CC1", "deprotonation_enthalpy_kcal_per_mol": 354.5}
{"substituent": "formyl", "molecule": "CP(C)C(=O)CC=O", "product": "CP(C)C(=O)[CH-]C=O", "deprotonation_enthalpy_kcal_per_mol": 331.9}
{"substituent": "carboxymethyl", "molecule": "CP(C)C(=O)CCC(=O)O", "product": "CP(C)C(=O)[CH-]CC(=O)O", "deprotonation_enthalpy_kcal_per_mol": 335.5}

{"substituent": "cyclobutyl", "molecule": "CC#CNC(=O)NC1CCC1", "product": "CC#C[N-]C(=O)NC1CCC1", "deprotonation_enthalpy_kcal_per_mol": 347.7}
{"substituent": "H", "molecule": "CC#CNC(N)=O", "product": "CC#C[N-]C(N)=O", "deprotonation_enthalpy_kcal_per_mol": 348.1}
{"substituent": "4-pyridyl", "molecule": "CC#CNC(=O)Nc1ccncc1", "product": "CC#C[N-]C(=O)Nc1ccncc1", "deprotonation_enthalpy_kcal_per_mol": 334.6}
{"substituent": "2-oxopropyl", "molecule": "CC#CNC(=O)NCC(C)=O", "product": "CC#C[N-]C(=O)NCC(C)=O", "deprotonation_enthalpy_kcal_per_mol": 342.6}
{"substituent": "nitro", "molecule": "CC#CNC(=O)N[N+](=O)[O-]", "product": "CC#C[N-]C(=O)N[N+](=O)[O-]", "deprotonation_enthalpy_kcal_per_mol": 330.9}
{"substituent": "vinyl", "molecule": "C=CNC(=O)NC#CC", "product": "C=CNC(=O)[N-]C#CC", "deprotonation_enthalpy_kcal_per_mol": 341.3}
{"substituent": "hydroxy", "molecule": "CC#CNC(=O)NO", "product": "CC#C[N-]C(=O)NO", "deprotonation_enthalpy_kcal_per_mol": 336.7}
{"substituent": "trifluoromethoxy", "molecule": "CC#CNC(=O)NOC(F)(F)F", "product": "CC#C[N-]C(=O)NOC(F)(F)F", "deprotonation_enthalpy_kcal_per_mol": 333.8}

## Proton affinity

{"substituent": "carboxy", "molecule": "NC(=O)c1ccc2ccc(C(=O)O)nc2c1", "product": "NC(=O)c1ccc2ccc(C(=O)O)[nH+]c2c1", "proton_affinity_kcal_per_mol": 221.3}
{"substituent": "carbamoyl", "molecule": "NC(=O)c1ccc2ccc(C(N)=O)nc2c1", "product": "NC(=O)c1ccc2ccc(C(N)=O)[nH+]c2c1", "proton_affinity_kcal_per_mol": 222.5}
{"substituent": "methoxycarbonyl", "molecule": "COC(=O)c1ccc2ccc(C(N)=O)cc2n1", "product": "COC(=O)c1ccc2ccc(C(N)=O)cc2[nH+]1", "proton_affinity_kcal_per_mol": 227.7}
{"substituent": "aminomethyl", "molecule": "NCc1ccc2ccc(C(N)=O)cc2n1", "product": "NCc1ccc2ccc(C(N)=O)cc2[nH+]1", "proton_affinity_kcal_per_mol": 236.1}
{"substituent": "cyclopropyl", "molecule": "NC(=O)c1ccc2ccc(C3CC3)nc2c1", "product": "NC(=O)c1ccc2ccc(C3CC3)[nH+]c2c1", "proton_affinity_kcal_per_mol": 229.6}
{"substituent": "ethyl", "molecule": "CCc1ccc2ccc(C(N)=O)cc2n1", "product": "CCc1ccc2ccc(C(N)=O)cc2[nH+]1", "proton_affinity_kcal_per_mol": 229.9}
{"substituent": "acetamido", "molecule": "CC(=O)Nc1ccc2ccc(C(N)=O)cc2n1", "product": "CC(=O)Nc1ccc2ccc(C(N)=O)cc2[nH+]1", "proton_affinity_kcal_per_mol": 232.4}
{"substituent": "nitro", "molecule": "NC(=O)c1ccc2ccc([N+](=O)[O-])nc2c1", "product": "NC(=O)c1ccc2ccc([N+](=O)[O-])[nH+]c2c1", "proton_affinity_kcal_per_mol": 212.5}
{"substituent": "hydroxy", "molecule": "NC(=O)c1ccc2ccc(O)nc2c1", "product": "NC(=O)c1ccc2ccc(O)[nH+]c2c1", "proton_affinity_kcal_per_mol": 221.3}
{"substituent": "trifluoromethyl", "molecule": "NC(=O)c1ccc2ccc(C(F)(F)F)nc2c1", "product": "NC(=O)c1ccc2ccc(C(F)(F)F)[nH+]c2c1", "proton_affinity_kcal_per_mol": 216.2}
{"substituent": "methylsulfonyl", "molecule": "CS(=O)(=O)c1ccc2ccc(C(N)=O)cc2n1", "product": "CS(=O)(=O)c1ccc2ccc(C(N)=O)cc2[nH+]1", "proton_affinity_kcal_per_mol": 218.5}
{"substituent": "acetyl", "molecule": "CC(=O)c1ccc2ccc(C(N)=O)cc2n1", "product": "CC(=O)c1ccc2ccc(C(N)=O)cc2[nH+]1", "proton_affinity_kcal_per_mol": 224.4}